**Enthalpies of isomers, calculated (isolated molecules, 298.15 K)**

**C8H16N2O2 (±0.9 kJ/mol)**

{"isomer": "CO[C@@H]1CCC[C@@H](NC(C)=O)N1", "delta_h_relative_to_the_lowest_isomer_listed_kj_per_mol": 3.8}
{"isomer": "CO[C@@H]1CCC[C@H](NC(C)=O)N1", "delta_h_relative_to_the_lowest_isomer_listed_kj_per_mol": 0.0}

**C9H14N4O5 (±3 kJ/mol)**

{"isomer": "C#C[C@@H]1CO[C@@H]2N[C@@H]([N+](=O)[O-])O[C@@]2(NN)O[C@@H]1C", "delta_h_relative_to_the_lowest_isomer_listed_kj_per_mol": 564.3}
{"isomer": "COC(=O)[C@@](O)([C@@H]1CCOCOC1)n1ncnn1", "delta_h_relative_to_the_lowest_isomer_listed_kj_per_mol": 159.8}
{"isomer": "COC(=O)c1nnc(NC(C)(C)OCC(N)=O)o1", "delta_h_relative_to_the_lowest_isomer_listed_kj_per_mol": 0.0}

**C9H18O3 (±2 kJ/mol)**

{"isomer": "COCC[C@@](O)(OC)C1CCC1", "delta_h_relative_to_the_lowest_isomer_listed_kj_per_mol": 194.2}
{"isomer": "CO[C@@](O)(CCCO)C1CCC1", "delta_h_relative_to_the_lowest_isomer_listed_kj_per_mol": 156.7}
{"isomer": "COCCC(=O)[C@@H](O)C(C)(C)C", "delta_h_relative_to_the_lowest_isomer_listed_kj_per_mol": 91.2}
{"isomer": "CO[C@@](O)(CC(C)=O)C(C)(C)C", "delta_h_relative_to_the_lowest_isomer_listed_kj_per_mol": 50.9}
{"isomer": "CO[C@@](O)(CC(C)=O)CC(C)C", "delta_h_relative_to_the_lowest_isomer_listed_kj_per_mol": 49.8}
{"isomer": "CC(=O)CC(O)(O)CC(C)(C)C", "delta_h_relative_to_the_lowest_isomer_listed_kj_per_mol": 0.0}